## Enthalpies of homolysis, computed (gas phase, 298.15 K, from a machine-learned potential, ±0.6 kcal/mol)

### O=Cc1ccc2c(C(=O)O)c[nH]c2c1

| bond | radicals formed | enthalpy of homolysis (kcal/mol) |
| --- | --- | --- |
| C-C | formyl radical, [CH]=O + O=C(O)c1c[nH]c2c[c]ccc12 | 100.5 |
| C-C | O=Cc1ccc2[c]c[nH]c2c1 + O=[C]O | 116.5 |
| C-O | O=[C]c1c[nH]c2cc(C=O)ccc12 + hydroxyl radical, [OH] | 109.2 |
| C-H | O=[C]c1ccc2c(C(=O)O)c[nH]c2c1 + hydrogen atom, [H] | 91.1 |
| C-H | O=Cc1[c]cc2c(C(=O)O)c[nH]c2c1 + hydrogen atom, [H] | 113.7 |
| C-H | O=Cc1c[c]c2c(C(=O)O)c[nH]c2c1 + hydrogen atom, [H] | 115.2 |
| O-H | [O]C(=O)c1c[nH]c2cc(C=O)ccc12 + hydrogen atom, [H] | 110.3 |
| C-H | O=Cc1ccc2c(C(=O)O)[c][nH]c2c1 + hydrogen atom, [H] | 120.4 |
| N-H | O=Cc1ccc2c(c1)[N]C=C2C(=O)O + hydrogen atom, [H] | 96.5 |
| C-H | O=Cc1[c]c2[nH]cc(C(=O)O)c2cc1 + hydrogen atom, [H] | 115.0 |

### O=Cc1ccc2c(C=O)c[nH]c2c1

| bond | radicals formed | enthalpy of homolysis (kcal/mol) |
| --- | --- | --- |
| C-C | formyl radical, [CH]=O + O=Cc1c[nH]c2c[c]ccc12 | 100.3 |
| C-C | O=Cc1ccc2[c]c[nH]c2c1 + formyl radical, [CH]=O | 108.3 |
| C-H | O=[C]c1ccc2c(C=O)c[nH]c2c1 + hydrogen atom, [H] | 91.2 |
| C-H | O=Cc1[c]cc2c(C=O)c[nH]c2c1 + hydrogen atom, [H] | 113.7 |
| C-H | O=Cc1c[c]c2c(C=O)c[nH]c2c1 + hydrogen atom, [H] | 114.8 |
| C-H | O=[C]c1c[nH]c2cc(C=O)ccc12 + hydrogen atom, [H] | 90.2 |
| C-H | O=Cc1ccc2c(C=O)[c][nH]c2c1 + hydrogen atom, [H] | 119.5 |
| N-H | O=CC1=C[N]c2cc(C=O)ccc21 + hydrogen atom, [H] | 96.1 |
| C-H | O=Cc1[c]c2[nH]cc(C=O)c2cc1 + hydrogen atom, [H] | 115.0 |

### O=Cc1ccc2c(Cc3ccccc3)c[nH]c2c1

| bond | radicals formed | enthalpy of homolysis (kcal/mol) |
| --- | --- | --- |
| C-C | formyl radical, [CH]=O + [c]1ccc2c(Cc3ccccc3)c[nH]c2c1 | 101.0 |
| C-C | O=Cc1ccc2[c]c[nH]c2c1 + benzyl radical, [CH2]c1ccccc1 | 98.8 |
| C-C | [CH2]c1c[nH]c2cc(C=O)ccc12 + phenyl radical, [c]1ccccc1 | 91.0 |
| C-H | O=[C]c1ccc2c(Cc3ccccc3)c[nH]c2c1 + hydrogen atom, [H] | 90.7 |
| C-H | O=Cc1[c]cc2c(Cc3ccccc3)c[nH]c2c1 + hydrogen atom, [H] | 113.7 |
| C-H | O=Cc1c[c]c2c(Cc3ccccc3)c[nH]c2c1 + hydrogen atom, [H] | 113.3 |
| C-H | O=Cc1ccc2c([CH]c3ccccc3)c[nH]c2c1 + hydrogen atom, [H] | 82.2 |
| C-H | O=Cc1ccc2c(Cc3[c]cccc3)c[nH]c2c1 + hydrogen atom, [H] | 112.5 |
| C-H | O=Cc1ccc2c(Cc3c[c]ccc3)c[nH]c2c1 + hydrogen atom, [H] | 112.5 |
| C-H | O=Cc1ccc2c(Cc3cc[c]cc3)c[nH]c2c1 + hydrogen atom, [H] | 112.9 |
| C-H | O=Cc1ccc2c(Cc3ccccc3)[c][nH]c2c1 + hydrogen atom, [H] | 119.2 |
| N-H | O=Cc1ccc2c(c1)[N]C=C2Cc1ccccc1 + hydrogen atom, [H] | 91.7 |
| C-H | O=Cc1[c]c2[nH]cc(Cc3ccccc3)c2cc1 + hydrogen atom, [H] | 114.3 |

### O=Cc1ccc2c(F)c[nH]c2c1

| bond | radicals formed | enthalpy of homolysis (kcal/mol) |
| --- | --- | --- |
| C-C | formyl radical, [CH]=O + Fc1c[nH]c2c[c]ccc12 | 100.5 |
| C-F | O=Cc1ccc2[c]c[nH]c2c1 + fluorine atom, [F] | 127.3 |
| C-H | O=[C]c1ccc2c(F)c[nH]c2c1 + hydrogen atom, [H] | 90.9 |
| C-H | O=Cc1[c]cc2c(F)c[nH]c2c1 + hydrogen atom, [H] | 114.0 |
| C-H | O=Cc1c[c]c2c(F)c[nH]c2c1 + hydrogen atom, [H] | 114.3 |
| C-H | O=Cc1ccc2c(F)[c][nH]c2c1 + hydrogen atom, [H] | 121.2 |
| N-H | O=Cc1ccc2c(c1)[N]C=C2F + hydrogen atom, [H] | 89.5 |
| C-H | O=Cc1[c]c2[nH]cc(F)c2cc1 + hydrogen atom, [H] | 114.8 |

### O=[N+]([O-])c1c[nH]c2cc(-c3ccccc3)ccc12

| bond | radicals formed | enthalpy of homolysis (kcal/mol) |
| --- | --- | --- |
| C-C | O=[N+]([O-])c1c[nH]c2c[c]ccc12 + phenyl radical, [c]1ccccc1 | 118.5 |
| C-H | O=[N+]([O-])c1[c][nH]c2cc(-c3ccccc3)ccc12 + hydrogen atom, [H] | 121.9 |
| N-H | O=[N+]([O-])C1=C[N]c2cc(-c3ccccc3)ccc21 + hydrogen atom, [H] | 93.7 |
| C-H | O=[N+]([O-])c1c[nH]c2[c]c(-c3ccccc3)ccc12 + hydrogen atom, [H] | 114.0 |
| C-H | O=[N+]([O-])c1c[nH]c2cc(-c3[c]cccc3)ccc12 + hydrogen atom, [H] | 112.3 |
| C-H | O=[N+]([O-])c1c[nH]c2cc(-c3c[c]ccc3)ccc12 + hydrogen atom, [H] | 112.6 |
| C-H | O=[N+]([O-])c1c[nH]c2cc(-c3cc[c]cc3)ccc12 + hydrogen atom, [H] | 113.0 |
| C-H | O=[N+]([O-])c1c[nH]c2cc(-c3ccccc3)[c]cc12 + hydrogen atom, [H] | 113.0 |
| C-H | O=[N+]([O-])c1c[nH]c2cc(-c3ccccc3)c[c]c12 + hydrogen atom, [H] | 115.0 |
| C-N | O=[N+][O-] + [c]1c[nH]c2cc(-c3ccccc3)ccc12 | 81.2 |

### O=[N+]([O-])c1c[nH]c2cc(C(F)(F)F)ccc12

| bond | radicals formed | enthalpy of homolysis (kcal/mol) |
| --- | --- | --- |
| C-C | O=[N+]([O-])c1c[nH]c2c[c]ccc12 + F[C](F)F | 110.9 |
| C-F | O=[N+]([O-])c1c[nH]c2cc([C](F)F)ccc12 + fluorine atom, [F] | 119.1 |
| C-H | O=[N+]([O-])c1[c][nH]c2cc(C(F)(F)F)ccc12 + hydrogen atom, [H] | 122.2 |
| N-H | O=[N+]([O-])C1=C[N]c2cc(C(F)(F)F)ccc21 + hydrogen atom, [H] | 97.4 |
| C-H | O=[N+]([O-])c1c[nH]c2[c]c(C(F)(F)F)ccc12 + hydrogen atom, [H] | 115.6 |
| C-H | O=[N+]([O-])c1c[nH]c2cc(C(F)(F)F)[c]cc12 + hydrogen atom, [H] | 114.7 |
| C-H | O=[N+]([O-])c1c[nH]c2cc(C(F)(F)F)c[c]c12 + hydrogen atom, [H] | 115.7 |
| C-N | O=[N+][O-] + FC(F)(F)c1ccc2[c]c[nH]c2c1 | 80.1 |